Electron affinities of radicals, calculated (gas phase, 298.15 K, from a machine-learned potential, ±0.5 kcal/mol):

radical	anion	electron affinity (kcal/mol)
CC(C)[CH]C(=O)NCC(F)(F)F	CC(C)[CH-]C(=O)NCC(F)(F)F	42.2
CC(C)CC(=O)[N]CC(F)(F)F	CC(C)CC(=O)[N-]CC(F)(F)F	75.9